Enthalpies of isomers, computed (isolated molecules, 298.15 K):

**C11H23N3 (±3 kJ/mol)**

{"isomer": "CN1CC[C@@]2(NN)CCCCCC[C@H]12", "delta_h_relative_to_the_lowest_isomer_listed_kj_per_mol": 154}
{"isomer": "C=C[C@@H](C)[C@@H](N)[C@@H]1CCCNCN1C", "delta_h_relative_to_the_lowest_isomer_listed_kj_per_mol": 135}
{"isomer": "CC[C@@H]1C[C@H]2CCN[C@@]2(N(C)C)CN1", "delta_h_relative_to_the_lowest_isomer_listed_kj_per_mol": 82}
{"isomer": "CC(C)[C@@H]1CNC[C@@H]2N[C@H](N)CC[C@H]21", "delta_h_relative_to_the_lowest_isomer_listed_kj_per_mol": 0}
{"isomer": "CN1CCCN(/C=C/C(C)(C)CN)C1", "delta_h_relative_to_the_lowest_isomer_listed_kj_per_mol": 116}

**C6H8FNOS (±1.9 kJ/mol)**

{"isomer": "CO[C@@]1(SCC#N)C[C@@H]1F", "delta_h_relative_to_the_lowest_isomer_listed_kj_per_mol": 69}
{"isomer": "Cc1oncc1S[C@@H](C)F", "delta_h_relative_to_the_lowest_isomer_listed_kj_per_mol": 0}
{"isomer": "C#C[C@@H]1OCC[C@@](N)(F)S1", "delta_h_relative_to_the_lowest_isomer_listed_kj_per_mol": 68}

**C9H12N4O4S2 (±1.2 kJ/mol)**

{"isomer": "O=S(=O)(C/C=N/[C@@H]1CS[C@H]2NCO[C@H]21)c1nnco1", "delta_h_relative_to_the_lowest_isomer_listed_kj_per_mol": 0}
{"isomer": "O=S(=O)(C/C=N/[C@@H]1CS[C@@H]2NCO[C@H]12)c1nnco1", "delta_h_relative_to_the_lowest_isomer_listed_kj_per_mol": 4}
{"isomer": "O=S(=O)(C/C=N\\[C@@H]1CS[C@@H]2NCO[C@H]12)c1nnco1", "delta_h_relative_to_the_lowest_isomer_listed_kj_per_mol": 16}

**C10H19NSi (±0.9 kJ/mol)**

{"isomer": "C=CC(C=C)N/C=C/[Si](C)(C)C", "delta_h_relative_to_the_lowest_isomer_listed_kj_per_mol": 0}
{"isomer": "C=CC(C=C)N/C=C\\[Si](C)(C)C", "delta_h_relative_to_the_lowest_isomer_listed_kj_per_mol": 6}